# Proton affinities of COc1cc[nH]c1F, calculated (isolated molecules, 298.15 K, ±1.9 kJ/mol)

ion formed: atom, proton affinity (kJ/mol)
C[OH+]c1cc[nH]c1F: O, 793